# Proton affinities of CC(=O)NC(F)CB(O)O, calculated (gas phase, 298.15 K, ±0.5 kcal/mol)

ion formed: atom | proton affinity (kcal/mol)
CC(=[OH+])NC(F)CB(O)O: O | 209.0